Calculated positions (Å), relaxed molecules. Atoms in no particular order

atom	x (Å)	y (Å)	z (Å)
H1	0.966	-0.133	-2.520
N2	0.444	3.121	-1.821
H3	-1.082	3.881	-0.678
C4	-0.642	0.589	-1.282
H5	0.680	1.233	1.398
H6	-2.779	-1.511	-0.208
C7	0.488	0.731	-2.083
H8	-0.698	-2.571	0.071
H9	1.869	2.139	-2.932
H10	2.579	-0.382	2.964
H11	1.635	-2.345	1.742
C12	-1.223	1.740	-0.767
H13	-1.825	-1.073	-2.778
H14	-0.909	-0.656	1.750
C15	0.989	2.005	-2.317
C16	-0.241	-1.586	-0.069
H17	0.964	0.019	3.573
O18	-2.446	-0.631	-0.404
C19	-0.646	2.970	-1.067
C20	1.517	-0.401	2.734
O21	-1.272	-1.563	-2.163
H22	0.699	-1.749	-0.602
C23	1.054	0.212	1.396
H24	1.827	0.121	0.633
H25	-2.104	1.681	-0.147
C26	0.900	-1.740	2.274
C27	0.031	-0.945	1.275
H28	0.395	-2.360	3.012
C29	-1.174	-0.797	-0.982

SMILES: OC(O)(CC1CCC1)c1ccncc1


atom	x (Å)	y (Å)	z (Å)
H1	1.879	-3.967	-0.522
C2	-2.088	2.834	1.853
H3	-1.715	2.656	2.853
H4	-2.620	2.039	-0.009
C5	1.453	0.396	-0.610
C6	-0.836	-0.085	0.339
H7	0.995	-0.331	1.368
H8	0.675	-3.374	-1.702
H9	2.406	-3.249	-2.071
C10	1.462	-0.910	-1.382
C11	-1.914	0.402	1.287
H12	-1.562	0.316	2.317
O13	1.703	-1.960	-0.599
H14	-2.786	-0.236	1.146
C15	-2.246	1.835	0.987
H16	2.488	0.570	-0.294
O17	1.030	1.431	-1.458
H18	-2.336	3.851	1.587
H19	0.960	1.040	-2.339
O20	-1.093	-0.796	-0.608
C21	0.580	0.361	0.632
C22	1.663	-3.221	-1.278
O23	1.332	-0.957	-2.579
H24	0.568	1.354	1.082

SMILES: C=CCC(=O)C[C@H](O)C(=O)OC